# Acidities of C=CC(O)C(=O)OCOC(C)=O, computed (isolated molecules, 298.15 K, ±2 kJ/mol)

ion formed,atom,deprotonation enthalpy (kJ/mol)
C=C[C-](O)C(=O)OCOC(C)=O,C,1446
C=CC(O)C(=O)OCOC([CH2-])=O,C,1495
C=CC([O-])C(=O)OCOC(C)=O,O,1515